## Vibrations (calculated, gas phase, harmonic)

### CC[C@@H]1C[C@@H](C#Cc2cncnc2)[C@H]2[C@@H]1CCS[C@H]2C(F)(F)F, C17H19F3N2S

Vibrational wavenumbers, cm⁻¹: 9, 19, 27, 60, 69, 83, 94, 104, 121, 142, 152, 175, 194, 232, 247, 254, 275, 292, 303, 331, 353, 362, 406, 406, 428, 469, 508, 522, 529, 537, 552, 558, 609, 638, 640, 679, 698, 719, 737, 752, 786, 792, 820, 871, 879, 902, 928, 940, 950, 968, 992, 995, 1011, 1022, 1030, 1044, 1059, 1069, 1078, 1102, 1111, 1136, 1143, 1152, 1165, 1185, 1194, 1204, 1209, 1213, 1220, 1235, 1276, 1283, 1288, 1290, 1298, 1301, 1307, 1332, 1337, 1353, 1359, 1371, 1372, 1388, 1397, 1408, 1417, 1419, 1451, 1453, 1472, 1484, 1499, 1507, 1509, 1514, 1587, 1626, 2299, 3003, 3030, 3031, 3034, 3036, 3036, 3041, 3048, 3054, 3063, 3067, 3084, 3107, 3110, 3116, 3117, 3181, 3182, 3197
Zero-point energy: 9.164 eV
Entropy at 298.15 K (vibrations below 60 cm^-1 counted as 60): 631.1 J/(mol K)
Rotational constants (GHz): 0.345, 0.146, 0.111

### C#CC[P@@](C)c1[nH]ncc1OC(F)(F)F, C8H8F3N2OP

Vibrational wavenumbers, cm⁻¹: 27, 37, 55, 91, 105, 116, 138, 147, 191, 207, 260, 285, 338, 349, 377, 405, 445, 487, 520, 554, 602, 635, 638, 656, 658, 678, 711, 719, 726, 793, 806, 871, 911, 916, 922, 957, 968, 1115, 1138, 1202, 1208, 1234, 1240, 1259, 1284, 1313, 1327, 1390, 1438, 1448, 1471, 1474, 1503, 1593, 2162, 3038, 3051, 3100, 3128, 3139, 3270, 3455, 3620
Zero-point energy: 4.271 eV
Entropy at 298.15 K (vibrations below 60 cm^-1 counted as 60): 514.9 J/(mol K)
Rotational constants (GHz): 1.020, 0.354, 0.297

### OB(O)c1sncc1Sc1nc[nH]c1C(F)F, C7H6BF2N3O2S2

Vibrational wavenumbers, cm⁻¹: 17, 32, 46, 68, 94, 116, 137, 141, 156, 195, 231, 271, 274, 361, 409, 427, 449, 471, 501, 524, 567, 577, 583, 599, 645, 686, 697, 731, 741, 806, 819, 858, 890, 906, 921, 968, 1024, 1047, 1057, 1081, 1132, 1148, 1186, 1194, 1228, 1281, 1314, 1337, 1375, 1383, 1403, 1434, 1461, 1472, 1519, 1528, 1627, 3135, 3201, 3272, 3453, 3657, 3852
Zero-point energy: 4.012 eV
Entropy at 298.15 K (vibrations below 60 cm^-1 counted as 60): 531.7 J/(mol K)
Rotational constants (GHz): 0.686, 0.237, 0.201